Computed effects of one substituent (isolated molecules, 298.15 K, from a machine-learned potential, ±0.02 eV):

Bond dissociation enthalpy

substituent	molecule	product	bond dissociation enthalpy (eV)
ethyl	CCc1cccc(S)n1	CCc1c[c]cc(S)n1 + [H]	4.858
vinyl	C=Cc1cccc(S)n1	C=Cc1c[c]cc(S)n1 + [H]	4.868
acetyl	CC(=O)c1cccc(S)n1	CC(=O)c1c[c]cc(S)n1 + [H]	4.871
mercapto	Sc1cccc(S)n1	Sc1c[c]cc(S)n1 + [H]	4.875
hydroxymethyl	OCc1cccc(S)n1	OCc1c[c]cc(S)n1 + [H]	4.878
formyl	O=Cc1cccc(S)n1	O=Cc1c[c]cc(S)n1 + [H]	4.879
chloro	Sc1cccc(Cl)n1	Sc1c[c]cc(Cl)n1 + [H]	4.887
methylsulfonyl	CS(=O)(=O)c1cccc(S)n1	CS(=O)(=O)c1c[c]cc(S)n1 + [H]	4.888

Deprotonation enthalpy

substituent	molecule	product	deprotonation enthalpy (eV)
methylsulfinyl	CS(=O)c1ccc(S)[nH]1	CS(=O)c1ccc(S)[n-]1	14.625
carbamoyl	NC(=O)c1ccc(S)[nH]1	NC(=O)c1ccc(S)[n-]1	14.660
bromo	Sc1ccc(Br)[nH]1	Sc1ccc(Br)[n-]1	14.724
hydroxymethyl	OCc1ccc(S)[nH]1	OCc1ccc(S)[n-]1	14.909
acetamido	CC(=O)Nc1ccc(S)[nH]1	CC(=O)Nc1ccc(S)[n-]1	14.926
tert-butyl	CC(C)(C)c1ccc(S)[nH]1	CC(C)(C)c1ccc(S)[n-]1	15.093
cyclopropyl	Sc1ccc(C2CC2)[nH]1	Sc1ccc(C2CC2)[n-]1	15.131
isopropyl	CC(C)c1ccc(S)[nH]1	CC(C)c1ccc(S)[n-]1	15.156